# Conformers (calculated, gas phase, atoms numbered as in the SMILES, hydrogens last, ±0.004 eV)

## C1CC[C@@H]2CCO[C@@H]2CNC1

conformer: shape, energy above the lowest (eV)
- 1: differs in other angles, 0.000
- 2: differs in other angles, 0.024
- 3: differs in other angles, 0.026
- 4: differs in other angles, 0.030
- 5: differs in other angles, 0.073

## C1CC[C@@H]2CCO[C@H]2CNC1

- 1: differs in other angles, 0.000
- 2: differs in other angles, 0.062
- 3: differs in other angles, 0.118
- 4: differs in other angles, 0.143
- 5: differs in other angles, 0.163